Computed deprotonation enthalpies (gas phase, 298.15 K, ±0.5 kcal/mol)

CC(=O)NC(N)=S:

ion formed: atom | deprotonation enthalpy (kcal/mol)
- CC(=O)NC([NH-])=S: N | 339.9
- CC(=O)[N-]C(N)=S: N | 341.1
- [CH2-]C(=O)NC(N)=S: C | 350.8

CC(C)C(O)C(O)C=O:

- CC(C)C(O)C([O-])C=O: O | 351.1
- CC(C)C([O-])C(O)C=O: O | 351.5
- CC(C)C(O)[C-](O)C=O: C | 351.7

CC(C)CC=CCOO:

- CC(C)CC=CCO[O-]: O | 368.2

Sc1nnno1:

- [S-]c1nnno1: S | 314.5

C=C(C=CF)C(C)=O:

- C=C(C=CF)C([CH2-])=O: C | 359.6